## Bond dissociation enthalpies (computed, isolated molecules, 298.15 K, some bonds left out, ±0.02 eV)

### C[N+]([O-])=CCO

bond	radicals formed	bond dissociation enthalpy (eV)
C-H	C[N+]([O-])=C[CH]O + [H]	2.911
C-O	[CH2]C=[N+](C)[O-] + [OH]	3.092
C-H	[CH2][N+]([O-])=CCO + [H]	4.138
C-C	[CH]=[N+](C)[O-] + [CH2]O	4.594
O-H	C[N+]([O-])=CC[O] + [H]	4.672
C-H	C[N+]([O-])=[C]CO + [H]	4.876

### O=c1ccn(S)cc1

bond	radicals formed	bond dissociation enthalpy (eV)
N-S	O=C1C=C[N]C=C1 + [SH]	2.249
S-H	O=c1ccn([S])cc1 + [H]	3.165
C-H	O=c1c[c]n(S)cc1 + [H]	4.881
C-H	O=c1[c]cn(S)cc1 + [H]	5.013

### COCC=CCC1CC1

bond	radicals formed	bond dissociation enthalpy (eV)
C-O	C[O] + [CH2]C=CCC1CC1	3.056
C-H	CO[CH]C=CCC1CC1 + [H]	3.559
C-H	COCC=C[CH]C1CC1 + [H]	3.624
C-O	[CH3] + [O]CC=CCC1CC1	3.631
C-C	[CH2]C=CCOC + [CH]1CC1	3.646
C-H	[CH2]OCC=CCC1CC1 + [H]	4.170
C-C	[CH2]OC + [CH]=CCC1CC1	4.221
C-C	[CH]=CCOC + [CH2]C1CC1	4.267
C-H	COCC=CC[C]1CC1 + [H]	4.621
C-H	COCC=[C]CC1CC1 + [H]	4.707
C-H	COCC=CCC1[CH]C1 + [H]	4.716
C-H	COC[C]=CCC1CC1 + [H]	4.754

### CS(=O)NC(=S)NBr

bond	radicals formed	bond dissociation enthalpy (eV)
Br-N	CS(=O)NC([NH])=S + [Br]	1.776
N-S	C[S]=O + [NH]C(=S)NBr	2.077
C-S	[CH3] + O=[S]NC(=S)NBr	2.381
C-N	CS(=O)N[C]=S + [NH]Br	3.383
N-H	CS(=O)NC(=S)[N]Br + [H]	3.870
N-H	CS(=O)[N]C(=S)NBr + [H]	3.911
C-H	[CH2]S(=O)NC(=S)NBr + [H]	4.478

### NC1CN(C=O)CCO1

bond	radicals formed	bond dissociation enthalpy (eV)
C-N	[NH2] + O=CN1C[CH]OCC1	3.972
C-N	NC1C[N]CCO1 + [CH]=O	4.083
C-H	NC1[CH]N(C=O)CCO1 + [H]	4.086
C-H	NC1CN([C]=O)CCO1 + [H]	4.099
C-H	NC1CN(C=O)[CH]CO1 + [H]	4.102
C-H	N[C]1CN(C=O)CCO1 + [H]	4.138
C-H	NC1CN(C=O)C[CH]O1 + [H]	4.236
N-H	[NH]C1CN(C=O)CCO1 + [H]	4.485

### O=CC=CC(O)C=O

bond	radicals formed	bond dissociation enthalpy (eV)
C-C	O=CC=C[CH]O + [CH]=O	2.273
C-H	O=CC=C[C](O)C=O + [H]	2.865
C-O	O=C[CH]C=CC=O + [OH]	3.255
C-C	[CH]=CC=O + O=C[CH]O	3.537
C-H	O=[C]C=CC(O)C=O + [H]	3.919
C-H	O=[C]C(O)C=CC=O + [H]	3.984
C-C	[CH]=O + [CH]=CC(O)C=O	4.205
O-H	[O]C(C=O)C=CC=O + [H]	4.711
C-H	O=C[C]=CC(O)C=O + [H]	4.776
C-H	O=CC=[C]C(O)C=O + [H]	4.807